Bonds broken and formed (computed, isolated molecules, 298.15 K, bond dissociation enthalpies in kJ/mol, from a machine-learned potential, ±1.8 kJ/mol)

COCSCN + hydrogen sulfide (S) → NS + COCSC; broken N-C in COCSCN 334, S-H in hydrogen sulfide (S) 380; formed N-S in NS 279, C-H in COCSC 396; ΔH 714 - 675 = 39 kJ/mol